# Computed reaction thermochemistry (gas phase, 298.15 K, ±3 kJ/mol)

{"reaction": "C[Si](C)(C)CCNO → C[Si](C)(C)CC=NO + hydrogen, [H][H]", "type": "reverse of the hydrogenation of the C=N bond", "delta_h_kj_per_mol": 45.5}
{"reaction": "O=C(O)CC(Br)C1CCC1 → O=C(O)C=CC1CCC1 + hydrogen bromide, Br", "type": "reverse of the addition of hydrogen bromide to the C=C bond", "delta_h_kj_per_mol": 68.1}
{"reaction": "COC(O)CNCC(C)=O → CC(=O)CNCC=O + methanol, CO", "type": "reverse of the addition of methanol to the carbonyl group", "delta_h_kj_per_mol": 51.2}
{"reaction": "CC(=O)OCC=CC(S)Cl + hydrogen chloride, Cl → CC(=O)OCC=CCS + chlorine, ClCl", "type": "reverse of the chlorination of a saturated carbon", "delta_h_kj_per_mol": 110.5}